Computed conformers (isolated molecules, atoms numbered as in the SMILES, hydrogens last, from a machine-learned potential, ±0.1 kcal/mol)

**CC(C)(C)C/C=C/CO**

conformer,shape,energy above the lowest (kcal/mol)
1,C1-C2-C5-C6 -60°; C2-C5-C6-C7 -114°; C6-C7-C8-O9 119°; C7-C8-O9-H25 -54°,0.00
2,C1-C2-C5-C6 -61°; C2-C5-C6-C7 115°; C6-C7-C8-O9 119°; C7-C8-O9-H25 -54°,0.04
3,C1-C2-C5-C6 -61°; C2-C5-C6-C7 115°; C6-C7-C8-O9 0°; C7-C8-O9-H25 -179°,1.06
4,C1-C2-C5-C6 -61°; C2-C5-C6-C7 115°; C6-C7-C8-O9 123°; C7-C8-O9-H25 171°,1.16
5,C1-C2-C5-C6 59°; C2-C5-C6-C7 114°; C6-C7-C8-O9 -124°; C7-C8-O9-H25 -171°,1.27

**CC(C)(C)C/C=C\CO**

conformer,shape,energy above the lowest (kcal/mol)
1,C1-C2-C5-C6 62°; C2-C5-C6-C7 -106°; C6-C7-C8-O9 114°; C7-C8-O9-H25 -57°,0.00
2,C1-C2-C5-C6 -55°; C2-C5-C6-C7 -102°; C6-C7-C8-O9 -124°; C7-C8-O9-H25 54°,0.01
3,C1-C2-C5-C6 175°; C2-C5-C6-C7 99°; C6-C7-C8-O9 133°; C7-C8-O9-H25 172°,1.04
4,C1-C2-C5-C6 67°; C2-C5-C6-C7 -102°; C6-C7-C8-O9 125°; C7-C8-O9-H25 174°,1.15

**CC(C)(C)C/C=C/Cc1ccccc1**

conformer,shape,energy above the lowest (kcal/mol)
1,C1-C2-C5-C6 62°; C2-C5-C6-C7 -110°; C6-C7-C8-C9 -115°; C7-C8-C9-C10 -112°,0.00
2,C1-C2-C5-C6 -59°; C2-C5-C6-C7 116°; C6-C7-C8-C9 1°; C7-C8-C9-C10 87°,0.04
3,C1-C2-C5-C6 -63°; C2-C5-C6-C7 115°; C6-C7-C8-C9 120°; C7-C8-C9-C10 -60°,0.05
4,C1-C2-C5-C6 62°; C2-C5-C6-C7 -110°; C6-C7-C8-C9 123°; C7-C8-C9-C10 114°,0.39